Computed deprotonation enthalpy by substituent (gas phase, 298.15 K, from a machine-learned potential, ±0.02 eV):

substituent	molecule	product	deprotonation enthalpy (eV)
acetoxy	CC(=O)OCS(=O)(=O)NCC(=O)O	CC(=O)O[CH-]S(=O)(=O)NCC(=O)O	15.273
nitro	O=C(O)CNS(=O)(=O)C[N+](=O)[O-]	O=C(O)CNS(=O)(=O)[CH-][N+](=O)[O-]	13.927
isopropyl	CC(C)CS(=O)(=O)NCC(=O)O	CC(C)[CH-]S(=O)(=O)NCC(=O)O	15.268
cyclopropyl	O=C(O)CNS(=O)(=O)CC1CC1	O=C(O)CNS(=O)(=O)[CH-]C1CC1	15.230
tert-butyl	CC(C)(C)CS(=O)(=O)NCC(=O)O	CC(C)(C)[CH-]S(=O)(=O)NCC(=O)O	15.282
dimethylamino	CN(C)CS(=O)(=O)NCC(=O)O	CN(C)[CH-]S(=O)(=O)NCC(=O)O	15.410
methylsulfonyl	CS(=O)(=O)CS(=O)(=O)NCC(=O)O	CS(=O)(=O)[CH-]S(=O)(=O)NCC(=O)O	14.093
fluoro	O=C(O)CNS(=O)(=O)CF	O=C(O)CNS(=O)(=O)[CH-]F	15.413